Distorted molecules: calculated positions (Å), displacements from the relaxed shape (Å), forces (eV/Å, ±0.009) and work on the way back, half of force times distance (eV); atoms in the order of the SMILES, hydrogens last

CC[C@H]1CC[C@H](CC#N)CC1

atom x y z dx dy dz Fx Fy Fz work
C1 3.48 0.14 -0.50 -0.08 0.05 0.02 2.46 -4.79 -3.07 0.25
C2 2.29 -0.41 -1.34 -0.01 -0.06 -0.09 -0.68 2.35 6.81 0.37
C3 0.97 -0.29 -0.44 -0.07 0.08 -0.06 2.08 -4.46 2.29 0.32
C4 0.60 1.05 0.30 -0.07 0.03 0.15 2.33 -1.54 -7.65 0.68
C5 -0.60 1.06 1.00 0.01 0.07 0.03 -2.78 -4.96 2.47 0.15
C6 -1.82 0.46 0.22 -0.05 0.05 0.04 3.30 -2.54 0.18 0.14
C7 -3.08 0.38 1.03 -0.01 -0.03 0.04 -1.99 0.39 -5.27 0.10
C8 -2.93 -0.51 2.06 0.05 -0.09 -0.13 -0.51 2.71 -4.22 -0.14
N9 -3.00 -0.96 3.06 -0.11 0.13 -0.07 -0.06 -4.28 7.66 0.54
C10 -1.34 -1.01 -0.28 0.08 -0.03 0.05 -4.84 2.76 -4.41 0.35
C11 -0.18 -0.94 -1.23 -0.04 0.02 -0.08 2.79 -8.02 13.58 0.68
H12 4.41 0.03 -1.19 -0.02 0.02 -0.03 -1.32 0.25 1.41 0.01
H13 3.73 -0.38 0.44 0.00 0.14 0.08 -0.46 -0.90 -0.61 0.09
H14 3.53 1.06 -0.12 0.04 -0.07 0.07 -0.72 4.67 0.65 0.16
H15 2.02 0.23 -2.07 -0.10 -0.08 0.03 -0.12 2.07 -3.71 0.13
H16 2.44 -1.40 -1.55 -0.01 -0.05 0.11 0.23 -1.92 -0.92 0.00
H17 1.27 -1.11 0.45 0.04 -0.09 -0.04 -1.06 1.82 -1.76 0.07
H18 1.49 1.41 0.66 0.00 -0.01 -0.09 1.87 0.89 1.99 0.09
H19 0.59 1.62 -0.70 0.05 -0.07 0.01 -0.73 0.40 1.21 0.03
H20 -0.48 0.40 1.96 -0.03 0.02 0.09 -0.23 1.16 -1.30 0.04
H21 -0.84 1.99 1.28 0.01 -0.01 -0.04 -1.04 3.93 1.53 0.06
H22 -1.89 1.05 -0.65 0.06 -0.01 0.04 -0.67 1.00 -1.43 0.05
H23 -4.02 0.10 0.34 -0.12 0.06 -0.04 2.20 0.05 1.32 0.16
H24 -3.37 1.36 1.29 -0.04 -0.07 -0.01 -0.20 1.27 1.26 0.05
H25 -2.27 -1.39 -0.96 -0.03 0.00 -0.04 1.79 0.61 1.72 0.06
H26 -1.28 -1.63 0.51 0.01 0.02 -0.02 0.69 -1.81 2.12 0.04
H27 -0.28 -0.55 -1.99 0.02 -0.20 0.06 -2.69 7.82 -12.99 1.20
H28 0.02 -2.01 -1.61 -0.09 -0.05 -0.12 0.37 1.06 1.10 0.11

Sum of the work: 5.78 eV. Energy above the relaxed shape: 5.60 eV

CC(=O)O[C@@H]1C(=O)N[C@@H]1C(C)(C)C

atom x y z dx dy dz Fx Fy Fz work
C1 -3.01 -1.45 -1.70 -0.04 -0.06 -0.09 -3.22 1.93 5.13 0.22
C2 -2.66 -0.27 -0.75 -0.13 0.03 -0.07 7.01 -4.95 -9.30 0.20
O3 -3.16 0.08 0.15 -0.04 0.01 -0.15 -6.56 3.76 9.88 0.59
O4 -1.42 0.20 -1.14 -0.07 -0.03 -0.06 1.35 0.34 0.26 0.06
C5 -0.90 1.23 -0.29 -0.05 -0.07 0.03 -0.20 1.25 0.28 0.03
C6 -0.10 2.25 -1.10 -0.14 -0.04 -0.01 4.23 -2.36 6.27 0.28
O7 -0.05 2.90 -2.01 0.01 -0.04 0.08 -1.98 3.97 -7.02 0.37
N8 1.08 2.16 -0.23 0.06 0.01 -0.08 -1.83 -1.11 1.82 0.13
C9 0.36 1.16 0.67 -0.01 0.06 0.04 1.78 -2.51 -7.81 0.24
C10 1.04 -0.18 0.59 -0.08 0.06 -0.10 1.10 -2.29 0.48 0.14
C11 1.45 -0.60 -0.92 -0.09 0.15 -0.23 0.59 -5.14 5.22 1.01
C12 2.46 -0.04 1.41 0.09 -0.03 -0.12 -2.68 0.82 3.20 0.32
C13 0.13 -1.26 1.42 -0.10 0.00 0.03 2.27 2.56 -2.35 0.15
H14 -4.04 -1.63 -1.22 -0.10 0.13 0.09 1.25 -0.48 -1.96 0.18
H15 -2.88 -1.01 -2.60 0.12 -0.01 0.03 -0.50 0.90 -3.64 0.09
H16 -2.33 -2.22 -1.58 -0.10 -0.03 0.01 1.33 -1.70 0.49 0.04
H17 -1.76 1.64 0.23 -0.09 -0.17 0.05 0.13 0.50 0.00 0.05
H18 1.98 2.67 0.00 0.12 -0.02 0.00 -2.05 -0.56 -0.72 0.12
H19 0.36 1.38 1.60 0.22 -0.03 -0.05 -1.13 2.08 6.13 0.31
H20 2.26 0.04 -1.11 0.10 0.06 0.09 0.62 1.21 -1.85 0.02
H21 0.64 -1.04 -1.50 -0.04 -0.08 -0.18 0.28 1.25 -0.62 0.00
H22 2.09 -1.68 -0.63 -0.03 -0.02 -0.06 -1.47 2.63 -0.92 -0.02
H23 2.95 0.79 0.95 -0.09 0.08 -0.11 1.14 0.09 -0.49 0.02
H24 3.06 -0.94 1.68 0.13 0.00 0.04 -0.50 0.62 -1.11 0.05
H25 2.27 0.43 2.57 0.15 0.08 0.04 0.03 -1.17 -2.94 0.10
H26 -0.69 -1.61 0.84 -0.02 -0.13 0.03 -1.09 0.17 -0.22 0.00
H27 0.80 -2.08 1.47 0.03 0.11 -0.07 0.54 -1.01 1.08 0.09
H28 -0.08 -0.67 2.30 0.01 0.23 -0.07 -0.45 -0.79 0.70 0.12

Sum of the work: 4.92 eV. Energy above the relaxed shape: 5.14 eV

O=Cc1cc(Cl)n[nH]1

atom x y z dx dy dz Fx Fy Fz work
O1 -0.94 0.75 -2.50 0.00 0.00 0.00 -0.34 0.20 -0.14 0.00
C2 -0.03 0.20 -1.91 0.00 0.00 0.00 -4.40 2.12 3.06 0.00
C3 -0.03 0.06 -0.46 0.00 0.00 0.00 -0.12 0.06 0.07 0.00
C4 0.88 -0.52 0.41 0.00 0.00 0.00 0.02 -0.01 -0.02 0.00
C5 0.30 -0.32 1.67 0.00 0.00 0.00 -0.04 0.01 0.01 0.00
Cl6 0.93 -0.81 3.18 0.00 0.00 0.00 0.00 0.00 0.00 0.00
N7 -0.86 0.32 1.61 0.00 0.00 0.00 0.00 0.01 0.02 0.00
N8 -1.04 0.54 0.30 0.00 0.00 0.00 0.06 -0.04 0.02 0.00
H9 0.73 -0.17 -2.38 -0.10 0.05 0.06 4.83 -2.36 -3.03 0.39
H10 1.81 -1.00 0.18 0.00 0.00 0.00 -0.01 0.00 0.01 0.00
H11 -1.85 1.01 -0.04 0.00 0.00 0.00 -0.01 0.00 0.00 0.00

Sum of the work: 0.39 eV. Energy above the relaxed shape: 0.36 eV